**Reaction enthalpies from bond strengths (computed, isolated molecules, 298.15 K, bond dissociation enthalpies in kJ/mol, from a machine-learned potential, ±2 kJ/mol)**

CC(C(=O)O)c1cccs1 + bromine (BrBr) -> CC(Br)c1cccs1 + O=C(O)Br; broken C-C in CC(C(=O)O)c1cccs1 315, Br-Br in bromine (BrBr) 192; formed C-Br in CC(Br)c1cccs1 231, C-Br in O=C(O)Br 288; ΔH 507 - 519 = -12 kJ/mol